Calculated conformers (isolated molecules, atoms numbered as in the SMILES, hydrogens last, from a machine-learned potential, ±0.1 kcal/mol):

CN(C)[C@@H](O)/C=C/C(=O)c1ccc(F)cc1:

conformer,shape,energy above the lowest (kcal/mol)
1,C1-N2-C4-O5 -60°; N2-C4-O5-H24 -71°; N2-C4-C6-C7 -133°; C6-C7-C8-O9 -5°; C7-C8-C10-C11 -14°,0.00
2,C1-N2-C4-O5 -69°; N2-C4-O5-H24 -44°; N2-C4-C6-C7 104°; C6-C7-C8-O9 18°; C7-C8-C10-C11 14°,0.59
3,C1-N2-C4-O5 164°; N2-C4-O5-H24 -45°; N2-C4-C6-C7 102°; C6-C7-C8-O9 150°; C7-C8-C10-C11 152°,0.62
4,C1-N2-C4-O5 -60°; N2-C4-O5-H24 -163°; N2-C4-C6-C7 -119°; C6-C7-C8-O9 17°; C7-C8-C10-C11 -167°,0.82
5,C1-N2-C4-O5 -63°; N2-C4-O5-H24 72°; N2-C4-C6-C7 -138°; C6-C7-C8-O9 -146°; C7-C8-C10-C11 -154°,0.99

COC(=O)C(=O)/C=C\[C@@H](O)C#N:

conformer,shape,energy above the lowest (kcal/mol)
1,C1-O2-C3-O4 0°; O2-C3-C5-O6 6°; C3-C5-C7-C8 164°; C7-C8-C9-O10 75°; C8-C9-O10-H19 -76°; hydrogen bond O10-H···O6 2.03 Å,0.00
2,C1-O2-C3-O4 1°; O2-C3-C5-O6 -4°; C3-C5-C7-C8 -163°; C7-C8-C9-O10 -63°; C8-C9-O10-H19 65°; hydrogen bond O10-H···O6 1.88 Å,0.03
3,C1-O2-C3-O4 1°; O2-C3-C5-O6 -10°; C3-C5-C7-C8 -160°; C7-C8-C9-O10 -64°; C8-C9-O10-H19 65°; hydrogen bond O10-H···O6 1.89 Å,0.04
4,C1-O2-C3-O4 0°; O2-C3-C5-O6 -3°; C3-C5-C7-C8 -176°; C7-C8-C9-O10 163°; C8-C9-O10-H19 179°,0.74

COC(=O)C(=O)/C=C/[C@@H](O)C(C)(C)C:

conformer,shape,energy above the lowest (kcal/mol)
1,C1-O2-C3-O4 0°; O2-C3-C5-O6 10°; C3-C5-C7-C8 178°; C7-C8-C9-O10 -11°; C8-C9-O10-H21 -57°,0.00
2,C1-O2-C3-O4 0°; O2-C3-C5-O6 3°; C3-C5-C7-C8 -179°; C7-C8-C9-O10 125°; C8-C9-O10-H21 -57°,0.31
3,C1-O2-C3-O4 1°; O2-C3-C5-O6 45°; C3-C5-C7-C8 5°; C7-C8-C9-O10 -11°; C8-C9-O10-H21 -62°,0.40
4,C1-O2-C3-O4 1°; O2-C3-C5-O6 50°; C3-C5-C7-C8 6°; C7-C8-C9-O10 128°; C8-C9-O10-H21 -54°,0.87

COC(=O)C(=O)/C=C\[C@@H](O)C(C)(C)C:

conformer,shape,energy above the lowest (kcal/mol)
1,C1-O2-C3-O4 0°; O2-C3-C5-O6 2°; C3-C5-C7-C8 163°; C7-C8-C9-O10 74°; C8-C9-O10-H21 -73°; hydrogen bond O10-H···O6 2.03 Å,0.00
2,C1-O2-C3-O4 0°; O2-C3-C5-O6 -45°; C3-C5-C7-C8 -33°; C7-C8-C9-O10 104°; C8-C9-O10-H21 -65°; hydrogen bond O10-H···O4 2.06 Å,0.73
3,C1-O2-C3-O4 0°; O2-C3-C5-O6 8°; C3-C5-C7-C8 173°; C7-C8-C9-O10 -28°; C8-C9-O10-H21 52°; hydrogen bond O10-H···O6 1.79 Å,0.76
4,C1-O2-C3-O4 0°; O2-C3-C5-O6 -10°; C3-C5-C7-C8 -168°; C7-C8-C9-O10 137°; C8-C9-O10-H21 -168°,1.52

COC(=O)C(=O)/C=C/[C@@H](O)C1CC1:

conformer,shape,energy above the lowest (kcal/mol)
1,C1-O2-C3-O4 0°; O2-C3-C5-O6 -4°; C3-C5-C7-C8 178°; C7-C8-C9-O10 -4°; C8-C9-O10-H20 167°,0.00
2,C1-O2-C3-O4 0°; O2-C3-C5-O6 1°; C3-C5-C7-C8 -178°; C7-C8-C9-O10 -2°; C8-C9-O10-H20 169°,0.00
3,C1-O2-C3-O4 2°; O2-C3-C5-O6 48°; C3-C5-C7-C8 2°; C7-C8-C9-O10 -4°; C8-C9-O10-H20 168°,0.44
4,C1-O2-C3-O4 0°; O2-C3-C5-O6 -1°; C3-C5-C7-C8 -179°; C7-C8-C9-O10 123°; C8-C9-O10-H20 -55°,1.10
5,C1-O2-C3-O4 0°; O2-C3-C5-O6 10°; C3-C5-C7-C8 177°; C7-C8-C9-O10 -8°; C8-C9-O10-H20 -63°,1.11

COC(=O)C(=O)/C=C\[C@@H](O)C1CC1:

conformer,shape,energy above the lowest (kcal/mol)
1,C1-O2-C3-O4 0°; O2-C3-C5-O6 3°; C3-C5-C7-C8 164°; C7-C8-C9-O10 72°; C8-C9-O10-H20 -73°; hydrogen bond O10-H···O6 2.00 Å,0.00
2,C1-O2-C3-O4 0°; O2-C3-C5-O6 -9°; C3-C5-C7-C8 -167°; C7-C8-C9-O10 141°; C8-C9-O10-H20 165°,0.44
3,C1-O2-C3-O4 0°; O2-C3-C5-O6 4°; C3-C5-C7-C8 176°; C7-C8-C9-O10 -42°; C8-C9-O10-H20 66°; hydrogen bond O10-H···O6 1.85 Å,1.00
4,C1-O2-C3-O4 0°; O2-C3-C5-O6 -49°; C3-C5-C7-C8 -29°; C7-C8-C9-O10 103°; C8-C9-O10-H20 -64°; hydrogen bond O10-H···O4 2.08 Å,1.06
5,C1-O2-C3-O4 0°; O2-C3-C5-O6 -8°; C3-C5-C7-C8 -170°; C7-C8-C9-O10 155°; C8-C9-O10-H20 -165°,1.32